Reaction energies (computed, gas phase, 298.15 K, ±3 kJ/mol)

| reaction | type | ΔH (kJ/mol) | Gibbs energy of reaction (kJ/mol) |
| --- | --- | --- | --- |
| O=C(Br)C[N+](=O)[O-] + C → CC(=O)Br + C[N+](=O)[O-] | exchange of groups with methane | -20.5 | -31.5 |
| O=C(Br)C[N+](=O)[O-] + C → CC[N+](=O)[O-] + O=CBr | exchange of groups with methane | 8.2 | 0.0 |
| O=C(Br)C[N+](=O)[O-] + 3 [H][H] → NCC(=O)Br + 2 O | reduction of the nitro group with hydrogen | -471.3 | -457.0 |
| O=C(Br)C[N+](=O)[O-] + ClCl → O=C(Br)C(Cl)[N+](=O)[O-] + Cl | chlorination of a saturated carbon | -83.4 | -79.8 |
| O=C(Br)C[N+](=O)[O-] + Cl → O=C(Cl)C[N+](=O)[O-] + Br | exchange of bromine for chlorine | 3.7 | 3.6 |
| O=C(Br)C[SiH3] + Cl → O=C(Cl)C[SiH3] + Br | exchange of bromine for chlorine | 4.8 | 4.7 |
| O=C(Br)C[SiH3] + C → CC[SiH3] + O=CBr | exchange of groups with methane | 55.9 | 48.5 |
| O=C(Br)C[SiH3] + ClCl → O=C(Br)C([SiH3])Cl + Cl | chlorination of a saturated carbon | -88.5 | -85.2 |
| O=C(Br)C[SiH3] + C → CC(=O)Br + C[SiH3] | exchange of groups with methane | 6.0 | 0.8 |
| C#CCCC(=O)C(C)=O + NO → C#CCCC(=O)C(C)=NO + O | oxime formation | -63.4 | -56.3 |
| C#CCCC(=O)C(C)=O + ClCl → C#CCC(Cl)C(=O)C(C)=O + Cl | chlorination of a saturated carbon | -109.5 | -105.6 |
| C#CCCC(=O)C(C)=O + NO → C#CCCC(=NO)C(C)=O + O | oxime formation | -59.2 | -51.5 |
| C#CCCC(=O)C(C)=O + CO → C#CCCC(=O)C(C)(O)OC | addition of methanol to the carbonyl group | -51.5 | 8.0 |
| C#CCCC(=O)C(C)=O + O → C#CCCC(=O)C(C)(O)O | hydration of the carbonyl group | -33.3 | 16.8 |
| C#CCCC(=O)C(C)=O + [H][H] → C#CCCC(O)C(C)=O | hydrogenation of the C=O bond | -83.4 | -43.2 |
| C#CCCC(=O)C(C)=O + C → C#CCCC(=O)C=O + CC | exchange of groups with methane | 46.5 | 43.4 |
| C#CCCC(=O)C(C)=O + [H][H] → C#CCCC(=O)C(C)O | hydrogenation of the C=O bond | -79.1 | -40.0 |
| C=CCCC(=O)C(C)=O + NO → C=CCCC(=NO)C(C)=O + O | oxime formation | -62.5 | -52.8 |
| C=CCCC(=O)C(C)=O + ClCl → C=CCC(Cl)C(=O)C(C)=O + Cl | chlorination of a saturated carbon | -113.6 | -109.6 |
| C=CCCC(=O)C(C)=O + O → C=CCCC(O)(O)C(C)=O | hydration of the carbonyl group | -35.6 | 17.8 |
| C=CCCC(=O)C(C)=O + Br → CC(=O)C(=O)CCCCBr | addition of hydrogen bromide to the C=C bond | -72.4 | -24.8 |
| C=CCCC(=O)C(C)=O + Br → CC(=O)C(=O)CCC(C)Br | addition of hydrogen bromide to the C=C bond | -86.1 | -37.2 |
| C=CCCC(=O)C(C)=O + Cl → CC(=O)C(=O)CCCCCl | addition of hydrogen chloride to the C=C bond | -63.3 | -16.2 |
| C=CCCC(=O)C(C)=O + C#N → C=CCCC(=O)C(C)(O)C#N | addition of hydrogen cyanide to the carbonyl group | -55.6 | -2.3 |
| C=CCCC(=O)C(C)=O + C=CC=C → CC(=O)C(=O)CCC1CC=CCC1 | Diels-Alder reaction with 1,3-butadiene | -165.6 | -102.1 |
| CC(=O)C(=O)CBr + [H][H] → CC(=O)C(O)CBr | hydrogenation of the C=O bond | -92.1 | -52.1 |
| CC(=O)C(=O)CBr + [H][H] → CC(O)C(=O)CBr | hydrogenation of the C=O bond | -78.8 | -39.5 |
| CC(=O)C(=O)CBr + CO → COC(C)(O)C(=O)CBr | addition of methanol to the carbonyl group | -47.9 | 9.4 |
| CC(=O)C(=O)CBr + Cl → CC(=O)C(=O)CCl + Br | exchange of bromine for chlorine | 11.7 | 11.3 |
| CC(=O)C(=O)CBr + CO → COC(O)(CBr)C(C)=O | addition of methanol to the carbonyl group | -62.5 | -5.8 |
| CC(=O)C(=O)CBr + O → CC(O)(O)C(=O)CBr | hydration of the carbonyl group | -30.9 | 19.9 |
| CC(=O)C(=O)CBr + ClCl → CC(=O)C(=O)C(Cl)Br + Cl | chlorination of a saturated carbon | -98.4 | -95.4 |
| CC(=O)C(=O)CC(C)C + CO → COC(O)(CC(C)C)C(C)=O | addition of methanol to the carbonyl group | -46.8 | 10.9 |
| CC(=O)C(=O)CC(C)C + NO → CC(=NO)C(=O)CC(C)C + O | oxime formation | -61.8 | -54.4 |
| CC(=O)C(=O)CC(C)C + [H][H] → CC(C)CC(=O)C(C)O | hydrogenation of the C=O bond | -79.9 | -40.7 |
| CC(=O)C(=O)CC(C)C + C#N → CC(C)CC(=O)C(C)(O)C#N | addition of hydrogen cyanide to the carbonyl group | -56.4 | -6.7 |
| CC(=O)C(=O)CC(C)C + ClCl → CC(=O)C(=O)C(Cl)C(C)C + Cl | chlorination of a saturated carbon | -113.8 | -111.1 |
| CC(=O)C(=O)CC(C)C + ClCl → CC(C)CC(=O)C(=O)CCl + Cl | chlorination of a saturated carbon | -98.8 | -95.5 |
| CC(=O)C(=O)CC(C)C + CO → COC(C)(O)C(=O)CC(C)C | addition of methanol to the carbonyl group | -52.5 | 5.0 |
| CC(=O)C(=O)CC(C)C + C → CC(=O)C=O + CCC(C)C | exchange of groups with methane | 47.2 | 37.3 |
| CC(=O)C(=O)CC(F)F + C#N → CC(O)(C#N)C(=O)CC(F)F | addition of hydrogen cyanide to the carbonyl group | -51.6 | -2.0 |
| CC(=O)C(=O)CC(F)F + [H][H] → CC(O)C(=O)CC(F)F | hydrogenation of the C=O bond | -79.7 | -40.5 |
| CC(=O)C(=O)CC(F)F + C → CC(=O)C=O + CCC(F)F | exchange of groups with methane | 32.4 | 23.3 |
| CC(=O)C(=O)CC(F)F + C → CC(C)=O + O=CCC(F)F | exchange of groups with methane | 20.6 | 10.7 |
| CC(=O)C(=O)CC(F)F + C#N → CC(=O)C(O)(C#N)CC(F)F | addition of hydrogen cyanide to the carbonyl group | -58.7 | -8.2 |
| CC(=O)C(=O)CC(F)F + O → CC(=O)C(O)(O)CC(F)F | hydration of the carbonyl group | -41.9 | 9.8 |
| CC(=O)C(=O)CC(F)F + CN → CN=C(CC(F)F)C(C)=O + O | imine formation with methylamine | -23.9 | -18.8 |
| CC(=O)C(=O)CC(F)F + O → CC(O)(O)C(=O)CC(F)F | hydration of the carbonyl group | -32.6 | 17.7 |
| CC(=O)C(=O)CC1CO1 + CN → CN=C(C)C(=O)CC1CO1 + O | imine formation with methylamine | -19.0 | -16.2 |
| CC(=O)C(=O)CC1CO1 + ClCl → O=C(CCl)C(=O)CC1CO1 + Cl | chlorination of a saturated carbon | -98.8 | -95.5 |
| CC(=O)C(=O)CC1CO1 + NO → CC(=O)C(CC1CO1)=NO + O | oxime formation | -63.6 | -57.2 |
| CC(=O)C(=O)CC1CO1 + [H][H] → CC(=O)C(O)CC1CO1 | hydrogenation of the C=O bond | -88.7 | -49.5 |
| CC(=O)C(=O)CC1CO1 + O → CC(=O)C(O)(O)CC1CO1 | hydration of the carbonyl group | -43.4 | 6.8 |
| CC(=O)C(=O)CC1CO1 + O → CC(=O)C(=O)CC(O)CO | opening of the epoxide with water | -103.8 | -58.6 |
| CC(=O)C(=O)CC1CO1 + C#N → CC(=O)C(O)(C#N)CC1CO1 | addition of hydrogen cyanide to the carbonyl group | -64.4 | -15.3 |
| CC(=O)C(=O)CC1CO1 + CN → CN=C(CC1CO1)C(C)=O + O | imine formation with methylamine | -21.8 | -17.3 |
| CC(=O)C(=O)CCCl + O → CC(=O)C(O)(O)CCCl | hydration of the carbonyl group | -38.1 | 14.8 |
| CC(=O)C(=O)CCCl + CO → COC(O)(CCCl)C(C)=O | addition of methanol to the carbonyl group | -56.5 | 3.1 |
| CC(=O)C(=O)CCCl + ClCl → O=C(CCl)C(=O)CCCl + Cl | chlorination of a saturated carbon | -96.7 | -93.5 |
| CC(=O)C(=O)CCCl + NO → CC(=NO)C(=O)CCCl + O | oxime formation | -64.4 | -57.2 |
| CC(=O)C(=O)CCCl + C → CC(C)=O + O=CCCCl | exchange of groups with methane | 19.3 | 10.5 |
| CC(=O)C(=O)CCCl + NO → CC(=O)C(CCCl)=NO + O | oxime formation | -61.3 | -53.2 |
| CC(=O)C(=O)CCCl → C=CC(=O)C(C)=O + Cl | loss of hydrogen chloride | 58.1 | 15.3 |
| CC(=O)C(=O)CCCl + C → CC(=O)C=O + CCCCl | exchange of groups with methane | 39.4 | 31.6 |
| CC(=O)C(=O)CCF + C#N → CC(O)(C#N)C(=O)CCF | addition of hydrogen cyanide to the carbonyl group | -55.2 | -4.4 |
| CC(=O)C(=O)CCF + C → CCC(=O)C(C)=O + CF | exchange of groups with methane | 18.4 | 13.6 |
| CC(=O)C(=O)CCF + O → CC(=O)C(O)(O)CCF | hydration of the carbonyl group | -41.9 | 10.3 |
| CC(=O)C(=O)CCF + CO → COC(C)(O)C(=O)CCF | addition of methanol to the carbonyl group | -50.6 | 7.5 |
| CC(=O)C(=O)CCF + ClCl → CC(=O)C(=O)CC(F)Cl + Cl | chlorination of a saturated carbon | -126.8 | -123.0 |
| CC(=O)C(=O)CCF + C#N → CC(=O)C(O)(C#N)CCF | addition of hydrogen cyanide to the carbonyl group | -62.4 | -11.2 |
| CC(=O)C(=O)CCF + O → CC(O)(O)C(=O)CCF | hydration of the carbonyl group | -33.2 | 18.2 |
| CC(=O)C(=O)CCF + CN → CN=C(C)C(=O)CCF + O | imine formation with methylamine | -20.8 | -16.6 |
| CC(=O)C(=O)CCO + NO → CC(=O)C(CCO)=NO + O | oxime formation | -56.1 | -49.4 |
| CC(=O)C(=O)CCO + O → CC(O)(O)C(=O)CCO | hydration of the carbonyl group | -32.3 | 18.1 |
| CC(=O)C(=O)CCO + [H][H] → CC(=O)C(O)CCO | hydrogenation of the C=O bond | -81.1 | -42.1 |
| CC(=O)C(=O)CCO + C#N → CC(=O)C(O)(C#N)CCO | addition of hydrogen cyanide to the carbonyl group | -57.6 | -9.3 |
| CC(=O)C(=O)CCO + ClCl → CC(=O)C(=O)C(Cl)CO + Cl | chlorination of a saturated carbon | -110.4 | -107.9 |
| CC(=O)C(=O)CCO + C#N → CC(O)(C#N)C(=O)CCO | addition of hydrogen cyanide to the carbonyl group | -54.0 | -4.3 |
| CC(=O)C(=O)CCO → C=CC(=O)C(C)=O + O | loss of water | 41.8 | -5.6 |
| CC(=O)C(=O)CCO → CC(=O)C(=O)CC=O + [H][H] | loss of hydrogen from the alcohol | 82.7 | 44.7 |
| COCCC(=O)C(C)=O + ClCl → CC(=O)C(=O)CCOCCl + Cl | chlorination of a saturated carbon | -135.6 | -132.3 |
| COCCC(=O)C(C)=O + CN → CN=C(CCOC)C(C)=O + O | imine formation with methylamine | -20.8 | -15.2 |
| COCCC(=O)C(C)=O + [H][H] → COCCC(O)C(C)=O | hydrogenation of the C=O bond | -89.3 | -49.7 |
| COCCC(=O)C(C)=O + NO → COCCC(=O)C(C)=NO + O | oxime formation | -61.9 | -56.2 |
| COCCC(=O)C(C)=O + O → COCCC(O)(O)C(C)=O | hydration of the carbonyl group | -44.1 | 7.5 |
| COCCC(=O)C(C)=O + ClCl → COCCC(=O)C(=O)CCl + Cl | chlorination of a saturated carbon | -100.6 | -97.0 |
| COCCC(=O)C(C)=O + NO → COCCC(=NO)C(C)=O + O | oxime formation | -59.0 | -52.7 |
| COCCC(=O)C(C)=O + C → CC(=O)C(C)=O + CCOC | exchange of groups with methane | 8.3 | -1.0 |